**Computed enthalpies of homolysis (gas phase, 298.15 K, ±2 kJ/mol)**

**CC(=O)OCC(=O)c1ccc(C)cc1**

bond  radicals formed                     enthalpy of homolysis (kJ/mol)
C-C   [CH3] + Cc1ccc(C(=O)CO[C]=O)cc1     401
C-O   C[C]=O + Cc1ccc(C(=O)C[O])cc1       419
C-O   CC([O])=O + [CH2]C(=O)c1ccc(C)cc1   341
C-C   [CH2]OC(C)=O + Cc1ccc([C]=O)cc1     342
C-C   CC(=O)OC[C]=O + Cc1cc[c]cc1         416
C-C   CC(=O)OCC(=O)c1cc[c]cc1 + [CH3]     435
C-H   [CH2]C(=O)OCC(=O)c1ccc(C)cc1 + [H]  419
C-H   CC(=O)O[CH]C(=O)c1ccc(C)cc1 + [H]   379
C-H   CC(=O)OCC(=O)c1[c]cc(C)cc1 + [H]    466
C-H   CC(=O)OCC(=O)c1c[c]c(C)cc1 + [H]    473
C-H   [CH2]c1ccc(C(=O)COC(C)=O)cc1 + [H]  372

**CC(=O)[Si](C)(C)C**

bond  radicals formed              enthalpy of homolysis (kJ/mol)
C-C   [CH3] + C[Si](C)(C)[C]=O     312
C-Si  C[C]=O + C[Si](C)C           316
C-Si  CC(=O)[Si](C)C + [CH3]       375
C-H   [CH2]C(=O)[Si](C)(C)C + [H]  395
C-H   [CH2][Si](C)(C)C(C)=O + [H]  421

**CC(=O)c1ccncc1**

bond  radicals formed           enthalpy of homolysis (kJ/mol)
C-C   [CH3] + O=[C]c1ccncc1     360
C-C   C[C]=O + [c]1ccncc1       401
C-H   [CH2]C(=O)c1ccncc1 + [H]  404
C-H   CC(=O)c1[c]cncc1 + [H]    470
C-H   CC(=O)c1c[c]ncc1 + [H]    450

**CC(C)(C)C(=O)CC(F)(F)F**

bond  radicals formed                   enthalpy of homolysis (kJ/mol)
C-C   [CH3] + C[C](C)C(=O)CC(F)(F)F     321
C-C   C[C](C)C + O=[C]CC(F)(F)F         336
C-C   CC(C)(C)[C]=O + [CH2]C(F)(F)F     341
C-C   [CH2]C(=O)C(C)(C)C + F[C](F)F     383
C-F   CC(C)(C)C(=O)C[C](F)F + [F]       530
C-H   [CH2]C(C)(C)C(=O)CC(F)(F)F + [H]  424
C-H   CC(C)(C)C(=O)[CH]C(F)(F)F + [H]   409

**CC(C)(C)C(=O)COC(F)(F)F**

bond  radicals formed                    enthalpy of homolysis (kJ/mol)
C-C   [CH3] + C[C](C)C(=O)COC(F)(F)F     319
C-C   C[C](C)C + O=[C]COC(F)(F)F         337
C-C   CC(C)(C)[C]=O + [CH2]OC(F)(F)F     329
C-O   [CH2]C(=O)C(C)(C)C + [O]C(F)(F)F   370
C-O   CC(C)(C)C(=O)C[O] + F[C](F)F       422
C-F   CC(C)(C)C(=O)CO[C](F)F + [F]       534
C-H   [CH2]C(C)(C)C(=O)COC(F)(F)F + [H]  423
C-H   CC(C)(C)C(=O)[CH]OC(F)(F)F + [H]   374

**CC(C)(C)CC(=O)CC(=O)O**

bond  radicals formed                  enthalpy of homolysis (kJ/mol)
C-C   [CH3] + C[C](C)CC(=O)CC(=O)O     360
C-C   C[C](C)C + [CH2]C(=O)CC(=O)O     339
C-C   [CH2]C(C)(C)C + O=[C]CC(=O)O     357
C-C   CC(C)(C)C[C]=O + [CH2]C(=O)O     324
C-C   [CH2]C(=O)CC(C)(C)C + O=[C]O     357
C-O   CC(C)(C)CC(=O)C[C]=O + [OH]      457
C-H   [CH2]C(C)(C)CC(=O)CC(=O)O + [H]  431
C-H   CC(C)(C)[CH]C(=O)CC(=O)O + [H]   386
C-H   CC(C)(C)CC(=O)[CH]C(=O)O + [H]   383
O-H   CC(C)(C)CC(=O)CC([O])=O + [H]    464